**Computed bond dissociation enthalpy by substituent (isolated molecules, 298.15 K, from a machine-learned potential, ±0.5 kcal/mol)**

substituent: molecule | product | bond dissociation enthalpy (kcal/mol)
carbamoyl: CC(CC#N)C(N)=O | C[CH]C(N)=O + [CH2]C#N | 76.6
acetamido: CC(=O)NC(C)CC#N | C[CH]NC(C)=O + [CH2]C#N | 78.8
aminomethyl: CC(CN)CC#N | C[CH]CN + [CH2]C#N | 84.2
fluoro: CC(F)CC#N | C[CH]F + [CH2]C#N | 83.9
benzyl: CC(CC#N)Cc1ccccc1 | C[CH]Cc1ccccc1 + [CH2]C#N | 84.4
isopropyl: CC(C)C(C)CC#N | C[CH]C(C)C + [CH2]C#N | 81.9
methyl: CC(C)CC#N | C[CH]C + [CH2]C#N | 82.6
nitro: CC(CC#N)[N+](=O)[O-] | C[CH][N+](=O)[O-] + [CH2]C#N | 77.6
H: CCCC#N | [CH2]C + [CH2]C#N | 83.1
acetoxy: CC(=O)OC(C)CC#N | C[CH]OC(C)=O + [CH2]C#N | 82.4
methylthio: CSC(C)CC#N | C[CH]SC + [CH2]C#N | 75.9
methoxy: COC(C)CC#N | C[CH]OC + [CH2]C#N | 79.4
ethynyl: C#CC(C)CC#N | C#C[CH]C + [CH2]C#N | 71.0
acetyl: CC(=O)C(C)CC#N | C[CH]C(C)=O + [CH2]C#N | 73.7
azido: CC(CC#N)N=[N+]=[N-] | C[CH]N=[N+]=[N-] + [CH2]C#N | 73.8
amino: CC(N)CC#N | C[CH]N + [CH2]C#N | 77.7
ethyl: CCC(C)CC#N | C[CH]CC + [CH2]C#N | 82.6
methylsulfonyl: CC(CC#N)S(C)(=O)=O | C[CH]S(C)(=O)=O + [CH2]C#N | 82.1
bromo: CC(Br)CC#N | C[CH]Br + [CH2]C#N | 81.3
methoxycarbonyl: COC(=O)C(C)CC#N | C[CH]C(=O)OC + [CH2]C#N | 75.9
peroxycarboxy: CC(CC#N)C(=O)OO | C[CH]C(=O)OO + [CH2]C#N | 74.5
hydroxy: CC(O)CC#N | C[CH]O + [CH2]C#N | 80.9
trifluoromethyl: CC(CC#N)C(F)(F)F | C[CH]C(F)(F)F + [CH2]C#N | 82.7
hydroxymethyl: CC(CO)CC#N | C[CH]CO + [CH2]C#N | 83.9
tert-butyl: CC(CC#N)C(C)(C)C | C[CH]C(C)(C)C + [CH2]C#N | 81.0
carboxy: CC(CC#N)C(=O)O | C[CH]C(=O)O + [CH2]C#N | 75.4
chloro: CC(Cl)CC#N | C[CH]Cl + [CH2]C#N | 80.5
formyl: CC(C=O)CC#N | C[CH]C=O + [CH2]C#N | 72.5
dimethylamino: CC(CC#N)N(C)C | C[CH]N(C)C + [CH2]C#N | 74.7
phenyl: CC(CC#N)c1ccccc1 | C[CH]c1ccccc1 + [CH2]C#N | 70.5
mercapto: CC(S)CC#N | C[CH]S + [CH2]C#N | 77.1
cyano: CC(C#N)CC#N | C[CH]C#N + [CH2]C#N | 72.8
phosphonooxy: CC(CC#N)OP(=O)(O)O | C[CH]OP(=O)(O)O + [CH2]C#N | 84.1
vinyl: C=CC(C)CC#N | C=C[CH]C + [CH2]C#N | 67.9
cyclopropyl: CC(CC#N)C1CC1 | C[CH]C1CC1 + [CH2]C#N | 81.5
dimethoxyphosphoryloxy: COP(=O)(OC)OC(C)CC#N | C[CH]OP(=O)(OC)OC + [CH2]C#N | 84.5